Conformers, calculated (isolated molecules, atoms numbered as in the SMILES, hydrogens last, from a machine-learned potential, ±0.1 kcal/mol)

C/C(=C\C(F)(F)F)[C@H]1[C@H](Cc2ncno2)CS[C@H]1S(N)(=O)=O

conformer,shape,relative energy (kcal/mol)
1,C2-C3-C4-F5 69°; C1-C2-C8-C9 154°; C8-C9-C10-C11 -49°; C9-C10-C11-N12 -85°; S17-C18-S19-N20 -167°,0.00
2,C2-C3-C4-F5 -50°; C1-C2-C8-C9 155°; C8-C9-C10-C11 -46°; C9-C10-C11-N12 -36°; S17-C18-S19-N20 -167°,1.08
3,C2-C3-C4-F5 -53°; C1-C2-C8-C9 156°; C8-C9-C10-C11 177°; C9-C10-C11-N12 -22°; S17-C18-S19-N20 -167°,1.09
4,C2-C3-C4-F5 59°; C1-C2-C8-C9 161°; C8-C9-C10-C11 -180°; C9-C10-C11-N12 -75°; S17-C18-S19-N20 -47°,1.52
5,C2-C3-C4-F5 -171°; C1-C2-C8-C9 -46°; C8-C9-C10-C11 -55°; C9-C10-C11-N12 -72°; S17-C18-S19-N20 -51°,2.07

CC(=O)CCN(C=O)CCO

conformer,shape,relative energy (kcal/mol)
1,C1-C2-C4-C5 -146°; C2-C4-C5-N6 65°; C4-C5-N6-C7 -99°; C5-N6-C7-O8 171°; C5-N6-C9-C10 -90°; hydrogen bond O11-H···O8 2.03 Å,0.00
2,C1-C2-C4-C5 88°; C2-C4-C5-N6 64°; C4-C5-N6-C7 -111°; C5-N6-C7-O8 -176°; C5-N6-C9-C10 -110°; hydrogen bond O11-H···O3 1.90 Å,0.32
3,C1-C2-C4-C5 170°; C2-C4-C5-N6 -72°; C4-C5-N6-C7 -80°; C5-N6-C7-O8 1°; C5-N6-C9-C10 54°; hydrogen bond O11-H···O3 2.04 Å,1.21
4,C1-C2-C4-C5 -162°; C2-C4-C5-N6 78°; C4-C5-N6-C7 100°; C5-N6-C7-O8 -175°; C5-N6-C9-C10 105°; hydrogen bond O11-H···O8 1.88 Å,1.24
5,C1-C2-C4-C5 -178°; C2-C4-C5-N6 179°; C4-C5-N6-C7 -113°; C5-N6-C7-O8 178°; C5-N6-C9-C10 -108°; hydrogen bond O11-H···O8 1.86 Å,1.83

C#C[C@H]1OCCCN1/C=N/[C@@H]1CCC[C@H]2CO[C@H](C(N)=O)C[C@@H]21

conformer,shape,relative energy (kcal/mol)
1,C7-N8-C9-N10 154°; C9-N10-C11-C12 -122°; O17-C18-C19-N20 -9°; C18-C19-N20-H44 13°; N10 on C11 axial; C16 on C15 equatorial; C22 on C23 equatorial; C14 on C15 equatorial; C19 on C18 equatorial; C11 on C23 equatorial,0.00
2,C7-N8-C9-N10 -9°; C9-N10-C11-C12 -126°; O17-C18-C19-N20 -4°; C18-C19-N20-H44 179°; N10 on C11 axial; C16 on C15 equatorial; C22 on C23 equatorial; C14 on C15 equatorial; C19 on C18 equatorial; C11 on C23 equatorial,1.04
3,C7-N8-C9-N10 154°; C9-N10-C11-C12 -115°; O17-C18-C19-N20 -5°; C18-C19-N20-H44 174°,5.90
4,C7-N8-C9-N10 -9°; C9-N10-C11-C12 -118°; O17-C18-C19-N20 -2°; C18-C19-N20-H44 179°,7.23

C#C[C@H]1OCCCN1/C=N\[C@H]1CCC[C@H]2CO[C@H](C(N)=O)C[C@@H]21

conformer,shape,relative energy (kcal/mol)
1,C7-N8-C9-N10 60°; C9-N10-C11-C12 113°; O17-C18-C19-N20 7°; C18-C19-N20-H44 -3°; N10 on C11 equatorial; C16 on C15 equatorial; C22 on C23 equatorial; C14 on C15 equatorial; C19 on C18 equatorial; C11 on C23 equatorial,0.00
2,C7-N8-C9-N10 -118°; C9-N10-C11-C12 -67°; O17-C18-C19-N20 -6°; C18-C19-N20-H44 4°; N10 on C11 equatorial; C16 on C15 equatorial; C22 on C23 equatorial; C14 on C15 equatorial; C19 on C18 equatorial; C11 on C23 equatorial,5.70
3,C7-N8-C9-N10 25°; C9-N10-C11-C12 71°; O17-C18-C19-N20 -2°; C18-C19-N20-H44 3°,5.93
4,C7-N8-C9-N10 37°; C9-N10-C11-C12 137°; O17-C18-C19-N20 -4°; C18-C19-N20-H44 178°,7.72

C#C[C@H]1OCCCN1/C=N\[C@@H]1CCC[C@H]2CO[C@H](C(N)=O)C[C@H]21

conformer,shape,relative energy (kcal/mol)
1,C7-N8-C9-N10 -53°; C9-N10-C11-C12 -102°; O17-C18-C19-N20 -11°; C18-C19-N20-H44 7°; N10 on C11 equatorial; C16 on C15 axial; C22 on C23 equatorial; C14 on C15 equatorial; C19 on C18 equatorial; C11 on C23 axial,0.00
2,C7-N8-C9-N10 56°; C9-N10-C11-C12 -110°; O17-C18-C19-N20 5°; C18-C19-N20-H44 -3°,1.16
3,C7-N8-C9-N10 62°; C9-N10-C11-C12 -118°; O17-C18-C19-N20 0°; C18-C19-N20-H44 11°,2.24
4,C7-N8-C9-N10 -146°; C9-N10-C11-C12 -154°; O17-C18-C19-N20 -3°; C18-C19-N20-H44 172°,2.87
5,C7-N8-C9-N10 -148°; C9-N10-C11-C12 -159°; O17-C18-C19-N20 28°; C18-C19-N20-H44 -4°,2.89

O=[N+]([O-])[C@H]1CCOC1

conformer,shape,relative energy (kcal/mol)
1,O1-N2-C4-C5 144°,0.00
2,O1-N2-C4-C5 -52°,2.08